**Bonds broken and formed, computed (gas phase, 298.15 K, bond dissociation enthalpies in kJ/mol, ±2 kJ/mol)**

Cc1cccc(OCC(N)=O)c1 + hydrogen peroxide (OO) → Cc1cccc(OCC(=O)O)c1 + hydroxylamine (NO): ΔH -84 kJ/mol
  broken: C-N in Cc1cccc(OCC(N)=O)c1 425, O-O in hydrogen peroxide (OO) 210
  formed: C-O in Cc1cccc(OCC(=O)O)c1 453, N-O in hydroxylamine (NO) 266

CN(C)c1csc(C(F)(F)F)n1 + chloromethane (CCl) → methane (C) + CN(CCl)c1csc(C(F)(F)F)n1: ΔH -36 kJ/mol
  broken: H-C in CN(C)c1csc(C(F)(F)F)n1 384, C-Cl in chloromethane (CCl) 350
  formed: H-C in methane (C) 438, C-Cl in CN(CCl)c1csc(C(F)(F)F)n1 332

ClC1CCC(c2ccccc2)CC1 + ammonia (N) → NC1CCC(Cl)CC1 + benzene (c1ccccc1): ΔH 41 kJ/mol
  broken: C-C in ClC1CCC(c2ccccc2)CC1 427, N-H in ammonia (N) 449
  formed: C-N in NC1CCC(Cl)CC1 364, C-H in benzene (c1ccccc1) 471

FC(F)C1OC1Cl + hydrogen peroxide (OO) → OC1OC1Cl + OC(F)F: ΔH -299 kJ/mol
  broken: C-C in FC(F)C1OC1Cl 407, O-O in hydrogen peroxide (OO) 210
  formed: C-O in OC1OC1Cl 448, C-O in OC(F)F 468

N=Cc1ccc([N+](=O)[O-])cc1 + methane (C) → CC(=N)c1ccc([N+](=O)[O-])cc1 + hydrogen ([H][H]): ΔH 35 kJ/mol
  broken: C-H in N=Cc1ccc([N+](=O)[O-])cc1 404, C-H in methane (C) 438
  formed: C-C in CC(=N)c1ccc([N+](=O)[O-])cc1 372, H-H in hydrogen ([H][H]) 435

CC(N)C(=O)NCF + ammonia (N) → NNCF + CC(N)C=O: ΔH 201 kJ/mol
  broken: N-C in CC(N)C(=O)NCF 406, N-H in ammonia (N) 449
  formed: N-N in NNCF 283, C-H in CC(N)C=O 371

O=Cc1ccc2c(CO)c[nH]c2c1 + water (O) → formic acid (O=CO) + OCc1c[nH]c2ccccc12: ΔH -12 kJ/mol
  broken: C-C in O=Cc1ccc2c(CO)c[nH]c2c1 421, O-H in water (O) 496
  formed: C-O in formic acid (O=CO) 457, C-H in OCc1c[nH]c2ccccc12 472